**Bond strengths, calculated (gas phase, 298.15 K, some bonds left out, from a machine-learned potential, ±2 kJ/mol)**

C=CC(OCC=CO)C(=O)O:

| bond | radicals formed | bond dissociation enthalpy (kJ/mol) |
| --- | --- | --- |
| C-C | vinyl radical, [CH]=C + O=C(O)[CH]OCC=CO | 367 |
| C-O | C=C[CH]C(=O)O + [O]CC=CO | 274 |
| C-O | C=CC([O])C(=O)O + [CH2]C=CO | 311 |
| C-C | [CH2]OC(C=C)C(=O)O + [CH]=CO | 436 |
| C-O | [CH]=CCOC(C=C)C(=O)O + hydroxyl radical, [OH] | 477 |
| C-C | C=C[CH]OCC=CO + O=[C]O | 309 |
| C-O | C=CC([C]=O)OCC=CO + hydroxyl radical, [OH] | 462 |
| C-H | [CH]=CC(OCC=CO)C(=O)O + hydrogen atom, [H] | 474 |
| C-H | C=[C]C(OCC=CO)C(=O)O + hydrogen atom, [H] | 465 |
| C-H | C=C[C](OCC=CO)C(=O)O + hydrogen atom, [H] | 323 |
| C-H | C=CC(O[CH]C=CO)C(=O)O + hydrogen atom, [H] | 349 |
| C-H | C=CC(OC[C]=CO)C(=O)O + hydrogen atom, [H] | 476 |
| C-H | C=CC(OCC=[C]O)C(=O)O + hydrogen atom, [H] | 463 |
| O-H | C=CC(OCC=C[O])C(=O)O + hydrogen atom, [H] | 372 |

CN(CC(C)(C)C)C(=O)CS:

| bond | radicals formed | bond dissociation enthalpy (kJ/mol) |
| --- | --- | --- |
| C-N | methyl radical, [CH3] + CC(C)(C)C[N]C(=O)CS | 366 |
| C-N | C[N]C(=O)CS + [CH2]C(C)(C)C | 378 |
| C-C | [CH2]N(C)C(=O)CS + tert-butyl radical, C[C](C)C | 333 |
| C-C | C[C](C)CN(C)C(=O)CS + methyl radical, [CH3] | 365 |
| C-N | C[N]CC(C)(C)C + O=[C]CS | 377 |
| C-C | CN([C]=O)CC(C)(C)C + [CH2]S | 329 |
| C-S | [CH2]C(=O)N(C)CC(C)(C)C + sulfanyl radical, [SH] | 297 |
| C-H | [CH2]N(CC(C)(C)C)C(=O)CS + hydrogen atom, [H] | 387 |
| C-H | CN([CH]C(C)(C)C)C(=O)CS + hydrogen atom, [H] | 409 |
| C-H | [CH2]C(C)(C)CN(C)C(=O)CS + hydrogen atom, [H] | 426 |
| C-H | CN(CC(C)(C)C)C(=O)[CH]S + hydrogen atom, [H] | 354 |
| S-H | CN(CC(C)(C)C)C(=O)C[S] + hydrogen atom, [H] | 368 |

O=C1OCCC1c1cccs1:

| bond | radicals formed | bond dissociation enthalpy (kJ/mol) |
| --- | --- | --- |
| C-C | O=C1[CH]CCO1 + [c]1cccs1 | 425 |
| C-H | O=C1O[CH]CC1c1cccs1 + hydrogen atom, [H] | 408 |
| C-H | O=C1OC[CH]C1c1cccs1 + hydrogen atom, [H] | 415 |
| C-H | O=C1OCC[C]1c1cccs1 + hydrogen atom, [H] | 326 |
| C-H | O=C1OCCC1c1[c]ccs1 + hydrogen atom, [H] | 485 |
| C-H | O=C1OCCC1c1c[c]cs1 + hydrogen atom, [H] | 484 |
| C-H | O=C1OCCC1c1cc[c]s1 + hydrogen atom, [H] | 492 |

Cc1ccc(NC(N)=S)cc1:

| bond | radicals formed | bond dissociation enthalpy (kJ/mol) |
| --- | --- | --- |
| C-C | methyl radical, [CH3] + NC(=S)Nc1cc[c]cc1 | 435 |
| C-N | Cc1cc[c]cc1 + [NH]C(N)=S | 397 |
| C-N | Cc1ccc([NH])cc1 + N[C]=S | 326 |
| C-N | Cc1ccc(N[C]=S)cc1 + amino radical, [NH2] | 386 |
| C-H | [CH2]c1ccc(NC(N)=S)cc1 + hydrogen atom, [H] | 373 |
| C-H | Cc1[c]cc(NC(N)=S)cc1 + hydrogen atom, [H] | 471 |
| C-H | Cc1c[c]c(NC(N)=S)cc1 + hydrogen atom, [H] | 466 |
| N-H | Cc1ccc([N]C(N)=S)cc1 + hydrogen atom, [H] | 377 |
| N-H | Cc1ccc(NC([NH])=S)cc1 + hydrogen atom, [H] | 407 |

CC(=O)C=C(O)Br:

| bond | radicals formed | bond dissociation enthalpy (kJ/mol) |
| --- | --- | --- |
| C-C | methyl radical, [CH3] + O=[C]C=C(O)Br | 377 |
| C-C | acetyl radical, C[C]=O + [CH]=C(O)Br | 453 |
| C-O | CC(=O)C=[C]Br + hydroxyl radical, [OH] | 492 |
| C-H | [CH2]C(=O)C=C(O)Br + hydrogen atom, [H] | 401 |
| C-H | CC(=O)[C]=C(O)Br + hydrogen atom, [H] | 492 |
| O-H | CC(=O)C=C([O])Br + hydrogen atom, [H] | 367 |

FC(F)(F)CNc1cccc(C2CC2)c1:

| bond | radicals formed | bond dissociation enthalpy (kJ/mol) |
| --- | --- | --- |
| C-F | fluorine atom, [F] + F[C](F)CNc1cccc(C2CC2)c1 | 533 |
| C-C | F[C](F)F + [CH2]Nc1cccc(C2CC2)c1 | 375 |
| C-N | [CH2]C(F)(F)F + [NH]c1cccc(C2CC2)c1 | 307 |
| C-N | [NH]CC(F)(F)F + [c]1cccc(C2CC2)c1 | 420 |
| C-C | FC(F)(F)CNc1c[c]ccc1 + [CH]1CC1 | 471 |
| C-H | FC(F)(F)[CH]Nc1cccc(C2CC2)c1 + hydrogen atom, [H] | 377 |
| N-H | FC(F)(F)C[N]c1cccc(C2CC2)c1 + hydrogen atom, [H] | 365 |
| C-H | FC(F)(F)CNc1[c]ccc(C2CC2)c1 + hydrogen atom, [H] | 472 |
| C-H | FC(F)(F)CNc1c[c]cc(C2CC2)c1 + hydrogen atom, [H] | 470 |
| C-H | FC(F)(F)CNc1cc[c]c(C2CC2)c1 + hydrogen atom, [H] | 474 |
| C-H | FC(F)(F)CNc1cccc([C]2CC2)c1 + hydrogen atom, [H] | 408 |
| C-H | FC(F)(F)CNc1cccc(C2[CH]C2)c1 + hydrogen atom, [H] | 453 |
| C-H | FC(F)(F)CNc1[c]c(C2CC2)ccc1 + hydrogen atom, [H] | 468 |